Heats of reaction, calculated (gas phase, 298.15 K, ±3 kJ/mol)

reaction: type, ΔH (kJ/mol)
CSC1C(=O)OCC1c1ccco1 + ClCl = CSC1C(=O)OCC1c1ccc(Cl)o1 + Cl: chlorination of the aromatic ring, -110.9
CSC1C(=O)OCC1c1ccco1 + ClCl = CSC1C(=O)OCC1c1cc(Cl)co1 + Cl: chlorination of the aromatic ring, -107.6
CSC1C(=O)OCC1c1ccco1 + O[N+](=O)[O-] = CSC1C(=O)OCC1c1occc1[N+](=O)[O-] + O: nitration of the aromatic ring with nitric acid, -115.0
CSC1C(=O)OCC1c1ccco1 + ClCl = O=C1OCC(c2ccco2)C1SCCl + Cl: chlorination of a saturated carbon, -115.8
CSC1CCOC1=O + ClCl = CSC1CC(Cl)OC1=O + Cl: chlorination of a saturated carbon, -125.8
CSC1CCOC1=O + OO = CS(=O)C1CCOC1=O + O: oxidation of the sulfur atom with hydrogen peroxide, -216.3
CSC1CCOC1=O + ClCl = CSC1C(=O)OCC1Cl + Cl: chlorination of a saturated carbon, -116.8